Calculated forces (±0.009 eV/Å), one bond to hydrogen stretched or pressed. Atoms in the order of the SMILES, hydrogens last

molecule,bond,relaxed length (Å),length (Å),"force on H, away from its neighbour (eV/Å)",energy above the relaxed shape (eV)
O/N=C(/C[C@@H]1CO1)c1ccc(F)cc1,C6–H20,1.083,1.191,-2.710,0.162